# Electron affinities of radicals (computed, gas phase, 298.15 K, ±0.5 kcal/mol)

radical,anion,electron affinity (kcal/mol)
CN(C)CC=CC[NH],CN(C)CC=CC[NH-],22.4
N#C[CH]NCN,N#C[CH-]NCN,26.7
N#CCNC[NH],N#CCNC[NH-],34.6
N#CC[N]CN,N#CC[N-]CN,39.0
CC1CCN(CC[O])C1,CC1CCN(CC[O-])C1,42.4
O=C([CH]F)OCF,O=C([CH-]F)OCF,47.3
O=C1NC(S)[C]1CCO,O=C1NC(S)[C-]1CCO,52.7
[O]n1ccc(=O)cc1,O=c1ccn([O-])cc1,57.0
N#C[N]C1CC1CCO,N#C[N-]C1CC1CCO,62.3
O=C1NC([S])C1CCO,O=C1NC([S-])C1CCO,67.5
CC#CC([O])=CC(C)=O,CC#CC([O-])=CC(C)=O,68.0
O=C1[N]C(S)C1CCO,O=C1[N-]C(S)C1CCO,83.6